Calculated geometry (isolated molecules, Å, at the energy minimum)

C[C@H]1C[C@H]2[C@H](C[C@H]1NCn1nnnc1O)[C@H](N(C)C)CN2C(N)=O, C14H26N8O2:

50
C14H26N8O2
N 2.22 0.63 1.34
N -3.69 -2.61 1.57
C 0.20 0.89 0.23
H 1.36 -2.10 1.45
H 0.28 3.04 0.35
H 1.77 -0.48 -0.37
H 1.05 4.58 -1.00
H -2.60 -3.37 -0.58
H 4.00 1.68 2.76
H 5.12 0.42 2.62
C 3.43 0.06 1.64
C -3.18 -2.49 -0.86
H -3.86 -2.75 -1.67
H 3.00 2.51 0.77
H -0.36 1.01 1.17
H 0.77 -1.94 -1.66
H 2.01 4.17 -2.43
H 1.07 -3.32 -0.61
N -4.00 -2.19 0.32
C -0.76 0.37 -0.81
N 4.36 0.92 2.20
C 2.36 1.65 -1.87
H -6.36 -0.28 -0.31
N -4.55 -2.08 2.37
C 0.94 2.22 0.06
H -0.25 0.16 -1.75
C 1.27 -0.14 0.54
H 2.63 2.02 -2.86
H -1.98 -0.59 0.64
C -0.40 -1.96 0.19
H 1.96 0.65 -2.00
C -1.42 -0.89 -0.26
H 1.78 2.58 2.05
N 1.37 2.54 -1.30
H -0.95 -2.72 0.75
O 3.69 -1.11 1.41
H -0.42 -3.23 -1.57
H 0.10 -1.04 2.10
C 2.07 2.07 1.12
H -1.53 1.12 -1.04
C -5.06 -1.38 0.44
N -2.32 -1.43 -1.28
H 2.75 4.10 -0.82
H -2.87 -0.68 -1.69
O -5.60 -0.78 -0.62
C 0.62 -1.35 1.18
H 3.29 1.58 -1.28
C 0.29 -2.65 -0.98
N -5.43 -1.29 1.69
C 1.82 3.91 -1.38

Rotational constants (GHz): 0.422, 0.125, 0.114

C[C@H]1C[C@H]2[C@H](C[C@@H]1NCn1nnnc1O)[C@@H](N(C)C)CN2C(N)=O, C14H26N8O2:

50
C14H26N8O2
H -0.75 -1.34 -2.29
N -2.18 1.00 -1.88
H 1.30 -2.62 3.92
C -1.04 -0.05 0.01
H 0.39 1.01 -3.84
H 0.37 -0.65 -4.40
H -0.32 -2.84 4.56
H 0.37 -1.21 4.48
N -1.88 3.37 -1.46
H 2.63 -1.35 2.45
H -0.22 1.46 -1.29
H -2.14 -1.63 1.78
C 3.72 -1.07 0.01
N -0.27 -2.06 2.63
H -0.11 -2.00 -0.03
N -0.66 4.81 -0.48
N 2.41 -1.26 0.35
N -0.71 4.07 -1.53
C 0.10 -1.00 0.36
H 1.94 -2.82 1.71
H -1.70 -0.56 3.14
H -1.99 -0.59 0.01
H 0.60 -0.16 2.28
C 1.26 -0.69 -1.83
N 4.64 -1.78 0.75
H 1.55 -1.71 -2.08
H -3.91 3.64 0.86
C -0.15 0.07 -3.77
H -1.16 0.20 -4.16
C -0.86 0.57 -1.38
H 4.40 -2.12 1.67
H -2.18 -2.25 3.43
H -1.55 2.44 -3.25
H -2.89 0.87 -1.18
C -2.48 3.74 -0.33
C -2.25 2.32 -2.42
H -3.26 2.52 -2.75
C 1.37 -0.50 -0.32
C 0.30 -2.18 3.97
C -0.17 -0.42 -2.32
H 5.59 -1.47 0.62
H 1.50 0.56 -0.10
C -1.64 -1.59 2.75
O 4.06 -0.38 -0.94
O -3.65 3.21 0.04
H -1.13 0.74 0.76
C 0.54 -1.17 1.82
C 1.97 -1.73 1.66
H 1.97 -0.03 -2.33
N -1.76 4.63 0.31

Rotational constants (GHz): 0.314, 0.149, 0.127

C[C@H]1C[C@@H]2[C@H](C[C@H]1NCn1nnnc1O)[C@H](N(C)C)CN2C(N)=O, C14H26N8O2:

50
C14H26N8O2
H -0.89 0.84 1.45
N 2.36 3.66 0.97
H -3.64 -1.44 -3.72
H -3.89 -1.53 -1.98
H 4.28 2.50 3.11
H -0.08 -1.26 -3.65
C 2.44 3.01 -0.34
O 3.95 2.48 2.20
C 3.01 3.42 2.11
C 0.22 -1.78 0.43
C -3.24 -1.85 -2.79
H 2.19 0.40 -0.83
H 1.21 -1.29 2.27
C 1.28 -1.01 1.22
N 1.50 4.68 1.21
C 0.08 0.22 -1.14
H 0.87 -1.73 -1.62
H -0.98 -2.77 -3.88
N 1.25 2.28 -0.67
C -1.45 -2.18 2.18
H 0.14 0.91 2.88
H 2.60 3.80 -1.07
O -0.61 -2.66 2.92
H -1.20 -2.98 -1.47
H -2.93 -2.32 0.02
C 0.08 1.17 1.82
H -0.83 0.65 -0.74
C -2.13 -1.59 -0.13
H 0.11 0.49 -2.20
C -1.08 -1.68 -3.75
C 1.27 0.84 -0.42
H -3.34 -1.38 2.15
C -1.30 -1.88 -1.39
N -2.79 -2.15 2.51
H -2.58 -0.59 -0.20
H 0.12 2.25 1.73
H 2.25 -1.37 0.86
N 2.61 4.24 3.05
C 0.07 -1.30 -1.01
C 1.24 0.51 1.07
H 0.94 2.50 -1.60
N -1.15 -1.67 0.95
H -2.94 -2.32 3.49
H -3.26 -2.95 -2.85
H 0.51 -2.83 0.44
N 1.66 5.01 2.44
H 3.33 2.38 -0.29
H 2.17 0.88 1.51
N -1.89 -1.34 -2.60
H -1.53 -1.26 -4.65

Rotational constants (GHz): 0.391, 0.139, 0.117